Conformers of CCc1cccc2c(/C=N\O)c(CN[C@@H]3CCCCN3)ccc12 (computed, gas phase, atoms numbered as in the SMILES, hydrogens last, from a machine-learned potential, ±0.4 kJ/mol)

{"conformer": "1", "shape": "C1-C2-C3-C4 100°; C7-C8-C9-N10 83°; C9-N10-O11-H33 -176°; C8-C12-C13-N14 82°; C12-C13-N14-C15 -163°; N14 on C15 equatorial", "relative_energy_kj_per_mol": 0.0}
{"conformer": "2", "shape": "C1-C2-C3-C4 101°; C7-C8-C9-N10 81°; C9-N10-O11-H33 -177°; C8-C12-C13-N14 74°; C12-C13-N14-C15 53°; N14 on C15 axial", "relative_energy_kj_per_mol": 0.5}
{"conformer": "3", "shape": "C1-C2-C3-C4 -1°; C7-C8-C9-N10 -85°; C9-N10-O11-H33 -168°; C8-C12-C13-N14 -68°; C12-C13-N14-C15 -50°; N14 on C15 equatorial", "relative_energy_kj_per_mol": 2.7}
{"conformer": "4", "shape": "C1-C2-C3-C4 102°; C7-C8-C9-N10 -66°; C9-N10-O11-H33 -177°; C8-C12-C13-N14 -68°; C12-C13-N14-C15 176°; N14 on C15 equatorial", "relative_energy_kj_per_mol": 7.1}